Calculated bond dissociation enthalpies (isolated molecules, 298.15 K, from a machine-learned potential, ±1.8 kJ/mol):

OB(O)CCF

bond: radicals formed; bond dissociation enthalpy (kJ/mol)
- B-O: [OH] + O[B]CCF; 629
- O-H: [O]B(O)CCF + [H]; 484
- C-F: [CH2]CB(O)O + [F]; 475
- C-B: O[B]O + [CH2]CF; 443
- C-H: OB(O)C[CH]F + [H]; 415
- C-H: OB(O)[CH]CF + [H]; 399
- C-C: [CH2]B(O)O + [CH2]F; 373

OCCBr

- O-H: [O]CCBr + [H]; 446
- C-H: OC[CH]Br + [H]; 420
- C-O: [OH] + [CH2]CBr; 389
- C-H: O[CH]CBr + [H]; 385
- C-C: [CH2]O + [CH2]Br; 368
- C-Br: [CH2]CO + [Br]; 303

OCCC1CCC1

- O-H: [O]CCC1CCC1 + [H]; 438
- C-H: OCCC1[CH]CC1 + [H]; 422
- C-H: OCCC1C[CH]C1 + [H]; 418
- C-H: OC[CH]C1CCC1 + [H]; 413
- C-H: OCC[C]1CCC1 + [H]; 408
- C-H: O[CH]CC1CCC1 + [H]; 397
- C-O: [OH] + [CH2]CC1CCC1; 394
- C-C: [CH2]CO + [CH]1CCC1; 378
- C-C: [CH2]O + [CH2]C1CCC1; 358

OCCCC1CO1

- O-H: [O]CCCC1CO1 + [H]; 447
- C-H: OCCCC1[CH]O1 + [H]; 436
- C-H: OCCC[C]1CO1 + [H]; 432
- C-H: OC[CH]CC1CO1 + [H]; 417
- C-H: OCC[CH]C1CO1 + [H]; 413
- C-C: [CH2]CCO + [CH]1CO1; 412
- C-H: O[CH]CCC1CO1 + [H]; 406
- C-O: [OH] + [CH2]CCC1CO1; 403
- C-C: [CH2]CO + [CH2]C1CO1; 375
- C-C: [CH2]O + [CH2]CC1CO1; 371

OCCCCB(O)O

- B-O: O[B]CCCCO + [OH]; 642
- O-H: [O]B(O)CCCCO + [H]; 485
- O-H: [O]CCCCB(O)O + [H]; 443
- C-B: [CH2]CCCO + O[B]O; 439
- C-H: OC[CH]CCB(O)O + [H]; 409
- C-O: [OH] + [CH2]CCCB(O)O; 404
- C-H: O[CH]CCCB(O)O + [H]; 404
- C-H: OCCC[CH]B(O)O + [H]; 404
- C-H: OCC[CH]CB(O)O + [H]; 399
- C-C: [CH2]CO + [CH2]CB(O)O; 375
- C-C: [CH2]O + [CH2]CCB(O)O; 366
- C-C: [CH2]CCO + [CH2]B(O)O; 361

OCCCCC1CC1

- C-H: OCCCCC1[CH]C1 + [H]; 455
- C-H: OCCCC[C]1CC1 + [H]; 444
- O-H: [O]CCCCC1CC1 + [H]; 437
- C-H: OC[CH]CCC1CC1 + [H]; 415
- C-H: OCC[CH]CC1CC1 + [H]; 412
- C-C: [CH2]CCCO + [CH]1CC1; 411
- C-H: OCCC[CH]C1CC1 + [H]; 406
- C-H: O[CH]CCCC1CC1 + [H]; 398
- C-O: [OH] + [CH2]CCCC1CC1; 393
- C-C: [CH2]CO + [CH2]CC1CC1; 372
- C-C: [CH2]CCO + [CH2]C1CC1; 360
- C-C: [CH2]O + [CH2]CCC1CC1; 360